# Calculated reaction enthalpies from bond strengths (isolated molecules, 298.15 K, bond dissociation enthalpies in kJ/mol, from a machine-learned potential, ±1.9 kJ/mol)

OCc1nnno1 + ammonia (N) → hydroxylamine (NO) + Cc1nnno1
Broken: O-C in OCc1nnno1 350.8, N-H in ammonia (N) 448.6
Formed: O-N in hydroxylamine (NO) 265.9, C-H in Cc1nnno1 398.6
ΔH = 799.4 - 664.5 = 134.9 kJ/mol